# Proton affinities (computed, isolated molecules, 298.15 K, from a machine-learned potential, ±0.4 kcal/mol)

## [O-][N+]#CCCO

ion formed,atom,proton affinity (kcal/mol)
[O-][N+]#CCC[OH2+],O,176.3

## [O-][N+]#CS

ion formed,atom,proton affinity (kcal/mol)
[O-][N+]#C[SH2+],S,159.0